# Enthalpies of isomers, calculated (gas phase, 298.15 K, ±0.01 eV)

## C10H18NP

isomer: ΔH relative to the lowest isomer listed (eV)
C=C[C@H](N/C=C\P(C)C)C(=C)C: 0.001
C=C[C@H](N/C=C/P(C)C)C(=C)C: 0.000

## C13H13NO

C#C/C=C/[C@H](OC=C)c1ccc(N)cc1: 0.013
C#C/C=C\[C@H](OC=C)c1ccc(N)cc1: 0.000